Enthalpies of isomers, calculated (isolated molecules, 298.15 K)

C8H13NO (±0.009 eV)

isomer: ΔH relative to the lowest isomer listed (eV)
- C=CC/C=N/C(=O)CCC: 0.000
- C=CC/C=N\C(=O)CCC: 0.043

C12H19NO (±0.01 eV)

- O=C[C@@H]1C[C@@H]2NCC[C@H]2C[C@@H]2CC[C@H]21: 0.000
- O=C[C@@H]1C[C@@H]2NCC[C@@H]2C[C@H]2CC[C@H]21: 0.061
- O=C[C@@H]1C[C@@H]2NCC[C@H]2C[C@@H]2CC[C@@H]21: 0.070
- O=C[C@@H]1C[C@@H]2NCC[C@@H]2C[C@@H]2CC[C@H]21: 0.098

C5H10O4 (±0.018 eV)

- COCOCCC(=O)O: 0.000
- O=C(CO)[C@@H](O)CCO: 0.177
- COC[C@@H](O)C(=O)CO: 0.665
- COO[C@@H]1C[C@H](O)CO1: 2.956